**Computed geometry (isolated molecules, Å, at the energy minimum)**

21
C6H11NO2S
N -2.5239 -0.3409 0.8865
H 2.0418 -0.1950 1.5463
H -1.1505 1.5263 -0.4450
H 1.4128 1.6227 0.0083
H -1.7497 0.3447 -1.6074
C 0.4068 0.4037 -1.4408
C -0.1097 -0.2552 1.3777
H -0.2439 -0.9816 2.1797
H -0.2562 0.7396 1.8009
S 3.1549 0.5236 -1.0722
C -1.1516 -0.4752 0.2930
O -3.2601 -1.3150 0.8361
H 0.5348 -0.5864 -1.8889
C -0.9932 0.5225 -0.8425
C 1.2903 -0.3748 0.7793
H -1.1186 -1.4976 -0.0781
H 1.4493 -1.3924 0.4097
C 1.4804 0.6009 -0.3764
H 3.0668 -0.7388 -1.5098
O -2.8166 0.7364 1.3828
H 0.5362 1.1326 -2.2392
SMILES: O=[N+]([O-])[C@@H]1CC[C@@H](S)CC1

20
C5H13OP
C -0.6786 0.0120 -2.3957
H 2.3361 -1.4690 1.3987
H -0.7539 1.9900 0.8137
C 1.7659 -0.6446 1.8253
H 0.5147 2.1200 2.0287
P 0.9592 0.3065 0.4827
H 2.4580 0.0003 2.3649
H -0.8129 -1.3107 0.8425
H -1.9028 0.3554 -0.6833
H 0.7015 1.2203 -1.7459
C -0.2888 -0.9461 -0.0463
H 1.0320 -1.0449 2.5272
O -0.0781 1.2935 -2.3087
C -0.1075 1.4170 1.4766
H -1.9832 -1.2800 -1.3117
H -0.7223 0.8555 2.1828
H 0.2716 -1.7911 -0.4571
H -1.4556 0.1058 -3.1523
H 0.0425 -0.7310 -2.7545
C -1.2979 -0.4588 -1.0877
SMILES: CP(C)CCCO

36
C12H16F2N2O3S
F 4.1393 4.9826 -1.8076
H -0.7348 -3.1306 -1.8206
H 1.1732 -0.5479 0.6741
C -1.1317 -3.7376 0.1879
H -1.3526 0.2592 2.1710
H -2.7848 -1.7778 -2.1140
H -0.0135 -1.0275 -1.3180
H -2.2501 -1.9322 1.6399
C 2.8585 4.6005 -1.5837
C 1.0568 1.3517 1.6560
H -0.1757 -0.9556 2.6940
H -1.9821 -4.0764 0.7947
H -0.1872 2.7656 1.2867
C -1.6049 -3.3522 -1.2013
H -2.6802 -0.2688 -0.0599
H 1.5599 0.9795 2.5480
H -3.4693 -2.4485 -0.6446
C -2.5316 -2.1419 -1.1162
O -0.4995 -2.6468 0.8367
N 3.2551 1.3815 0.5589
O -0.1993 0.7050 -0.2233
C 2.0906 1.9623 0.7446
C -1.3995 -1.5665 1.0479
S 4.1060 2.2766 -0.5244
C 2.8404 3.4082 -0.6799
C -0.7863 -0.3112 -1.0201
O 0.1254 2.3152 2.0783
H -2.1224 -4.1962 -1.6602
C -0.6514 -0.5002 1.8243
C 0.3933 0.1717 0.9514
H -0.3950 -4.5372 0.1533
N 1.8116 3.1166 0.0689
H 2.3010 5.4336 -1.1623
F 2.3200 4.2798 -2.7832
H -1.1641 0.1831 -1.9139
C -1.9151 -1.0175 -0.2834
SMILES: O[C@H](c1nsc(C(F)F)n1)[C@H]1C[C@@H]2OCCC[C@@H]2CO1